Enthalpies of isomers (calculated, isolated molecules, 298.15 K, ±0.19 kcal/mol):

C6H12NP:

isomer: relative enthalpy (kcal/mol)
C=C[C@H]1C[N@]1P(C)C: 0.0
C=C[C@H]1C[N@@]1P(C)C: 1.6

C15H27NO3S2:

O=S(=O)([C@H]1CC[C@@H]2CCSCC[C@H]2C1)[C@H](CO)N1CCC1: 0.0
O=S(=O)([C@H]1CC[C@H]2CCSCC[C@@H]2C1)[C@@H](CO)N1CCC1: 1.6
O=S(=O)([C@H]1CC[C@H]2CCSCC[C@H]2C1)[C@@H](CO)N1CCC1: 1.6
O=S(=O)([C@H]1CC[C@H]2CCSCC[C@@H]2C1)[C@H](CO)N1CCC1: 2.3

C6H9ClN2:

N#C[C@H]1CCC[C@H](Cl)N1: 0.0
N#C[C@H]1CCC[C@@H](Cl)N1: 1.9